Geometry of C[P@](CF)c1cc(S(=O)(=O)N[C@H]2C[C@H]3CCC[C@H]3CN2)c(N)s1, C14H23FN3O2PS2 (computed, gas phase, Å, at the energy minimum)

Rotational constants (GHz): 0.333, 0.118, 0.102

46
C14H23FN3O2PS2
H -1.453 0.432 -3.335
H -3.831 2.266 3.395
H -0.284 1.566 -3.823
C 5.127 -1.215 -3.353
C -2.466 0.773 4.186
H 4.722 0.832 -1.352
N -0.411 0.077 0.686
H -2.564 -0.294 4.382
C 0.259 -1.269 -2.212
H -0.647 2.136 0.216
C -0.412 1.488 1.073
S 2.082 0.415 -2.849
C -1.101 1.079 3.524
C -1.428 1.738 2.174
P 4.286 -1.561 -1.752
H 6.197 -1.383 -3.232
H 5.929 -0.221 -0.588
C -2.739 -0.222 1.271
H 4.327 -0.056 0.135
N -0.561 0.872 -3.151
C -2.822 1.200 1.825
H 0.592 1.747 1.415
O -2.243 -1.314 -2.675
C -1.709 -0.330 0.161
H -1.513 2.819 2.317
H -0.538 0.162 3.353
O -1.120 -3.426 -1.959
H -3.710 -0.540 0.891
H -3.312 1.838 1.085
H -0.482 1.731 4.138
C 1.502 -1.873 -1.861
H -2.028 0.286 -0.692
H 0.293 -0.067 -0.029
H -4.433 0.624 3.199
H -1.167 -2.336 0.310
F 4.954 0.094 -3.802
S -1.277 -2.012 -1.879
H -2.446 -0.919 2.061
C 4.869 -0.098 -0.808
C 0.412 -0.011 -2.763
C -3.534 1.239 3.176
H -2.580 1.279 5.143
C 2.590 -1.096 -2.137
H 1.575 -2.860 -1.427
N -1.646 -1.704 -0.320
H 4.741 -1.886 -4.119